Computed forces (±0.9 kJ/mol/Å), one bond to hydrogen stretched or pressed. Atoms in the order of the SMILES, hydrogens last

molecule,bond,relaxed length (Å),length (Å),"force on H, away from its neighbour (kJ/mol/Å)",energy above the relaxed shape (kJ/mol)
OCC[C@H]1CC[C@@H](c2ccc(Cl)cc2)C1,C4–H21,1.095,1.204,-247.1,15.2
C=CCC=C=Cc1ccccc1,C8–H20,1.083,0.953,640.5,36.6
CS(=O)(=O)[C@H](O)[C@H](O)CCc1ccccc1,O6–H21,0.969,0.853,820.7,41.4
CC(=O)C[C@H](Cl)[Si](C)(C)C,C1–H11,1.091,1.419,-433.4,95.9
NC[C@H]1C(=O)NC(=O)[C@@H]1CCO,N1–H14,1.012,0.930,444.3,16.4
OC/C=C\CC1CC1,C5–H15,1.093,0.962,603.2,34.6